Geometry and vibrations, computed (gas phase, Å, at the energy minimum):

C[Si](C)(C)N[C@@H]1CC[C@@H](C(N)=O)CC[C@H](/N=N/c2cnns2)C1, C14H26N6OSSi:

Harmonic vibrations (cm^-1): 15, 20, 22, 29, 36, 40, 74, 81, 93, 107, 133, 143, 144, 154, 163, 176, 186, 192, 199, 210, 221, 235, 246, 254, 287, 299, 325, 342, 350, 362, 391, 406, 442, 469, 484, 501, 560, 572, 577, 599, 626, 636, 640, 644, 675, 691, 700, 714, 744, 755, 756, 766, 776, 802, 814, 858, 860, 866, 868, 880, 895, 912, 918, 939, 980, 1014, 1028, 1041, 1058, 1092, 1117, 1121, 1130, 1136, 1152, 1163, 1180, 1211, 1241, 1251, 1269, 1276, 1286, 1288, 1290, 1296, 1302, 1311, 1319, 1328, 1346, 1359, 1374, 1380, 1390, 1399, 1408, 1418, 1432, 1443, 1456, 1460, 1461, 1469, 1471, 1478, 1487, 1489, 1492, 1508, 1512, 1528, 1558, 1628, 1766, 2946, 3023, 3024, 3027, 3027, 3028, 3034, 3041, 3044, 3048, 3057, 3077, 3082, 3095, 3097, 3101, 3104, 3107, 3108, 3110, 3112, 3120, 3254, 3578, 3605, 3745
Zero-point energy: 254.5 kcal/mol
Entropy at 298.15 K (vibrations below 60 cm^-1 counted as 60): 731.8 J/(mol K)
Rotational constants (GHz): 0.265, 0.110, 0.085

49
C14H26N6OSSi
N -1.213 1.092 -1.664
C -0.464 1.040 -4.562
N 2.811 -3.730 0.777
H 2.650 0.502 -0.235
H 2.917 -0.774 -1.375
H 0.510 0.569 -4.433
H 0.254 1.623 -0.240
S -1.647 -3.185 4.308
Si -0.972 2.061 -3.084
N -3.524 -2.645 5.839
C 2.016 -0.867 1.863
H -0.412 1.668 -5.454
C -0.843 -0.107 0.429
H -3.837 -0.601 5.373
C 2.193 -0.396 -0.655
H 1.086 -1.998 0.277
H 3.044 -0.575 2.094
O 4.288 -2.174 0.079
C -0.189 0.722 -0.689
H 0.475 -0.940 -1.845
H -1.193 0.250 -4.748
C -2.239 -1.589 4.263
C -0.365 0.209 1.851
N -0.847 -0.881 2.701
H -3.404 2.077 -3.553
H 1.274 0.693 3.108
H 0.030 4.031 -1.959
H -0.845 1.137 2.174
C 0.921 -0.035 -1.422
C 1.138 0.360 2.076
H 1.892 -3.947 1.109
H 1.229 0.577 -2.272
H 3.543 -4.409 0.882
H -2.106 1.250 -1.223
C -3.261 -1.488 5.169
H -1.918 0.083 0.425
C 3.152 -2.468 0.398
H 0.440 4.008 -3.674
N -1.778 -0.536 3.458
H 1.294 2.956 -2.554
C -2.631 2.838 -3.433
H 1.486 1.183 1.451
H -2.937 3.508 -2.628
C 2.018 -1.455 0.442
H -2.598 3.420 -4.355
H 1.739 -1.644 2.577
N -2.759 -3.624 5.498
H -0.734 -1.171 0.219
C 0.317 3.383 -2.788

CC[P@@](C)O/N=C/c1ncc(N)c(C(=O)O)n1, C9H13N4O3P:

Harmonic vibrations (cm^-1): 16, 40, 50, 63, 77, 98, 114, 127, 178, 186, 193, 209, 217, 234, 259, 283, 298, 331, 344, 379, 408, 418, 460, 499, 549, 583, 606, 630, 673, 682, 724, 744, 757, 765, 775, 807, 829, 878, 888, 891, 928, 943, 960, 963, 994, 1031, 1052, 1075, 1145, 1229, 1262, 1279, 1282, 1311, 1314, 1335, 1393, 1416, 1425, 1442, 1462, 1469, 1481, 1493, 1509, 1514, 1596, 1598, 1649, 1662, 1805, 3035, 3039, 3043, 3093, 3116, 3116, 3125, 3137, 3148, 3152, 3559, 3611, 3721
Zero-point energy: 143.2 kcal/mol
Entropy at 298.15 K (vibrations below 60 cm^-1 counted as 60): 576.1 J/(mol K)
Rotational constants (GHz): 1.099, 0.152, 0.141

30
C9H13N4O3P
O -3.515 -4.652 1.438
N -0.944 -4.387 2.338
H 1.036 -2.624 2.068
H -1.799 -4.908 2.440
C 2.436 2.025 -2.299
H -0.188 -4.529 2.980
O -0.230 1.965 -1.799
N 0.172 -1.324 0.741
N 0.047 0.913 -0.910
H 2.230 5.442 -0.674
C -0.934 -1.048 0.023
C 2.454 4.547 -0.093
H 2.573 1.272 -1.524
O -4.278 -3.144 -0.010
C -2.067 -2.879 0.802
N -2.038 -1.783 0.033
H 3.402 4.146 -0.451
C 0.144 -2.402 1.492
H -3.892 -2.345 -0.412
H 2.596 4.848 0.943
C -3.340 -3.651 0.784
H 3.324 2.655 -2.361
H -1.867 0.322 -1.410
P 0.994 3.093 -1.959
H 1.573 2.608 0.349
C -0.972 -3.268 1.580
C 1.334 3.515 -0.207
C -0.962 0.135 -0.840
H 2.304 1.539 -3.265
H 0.406 3.921 0.202

C=C(O)CCF, C4H7FO:

Harmonic vibrations (cm^-1): 68, 169, 235, 346, 444, 452, 475, 638, 739, 807, 841, 883, 980, 995, 1054, 1107, 1232, 1275, 1279, 1359, 1394, 1420, 1448, 1468, 1522, 1738, 3042, 3073, 3110, 3135, 3177, 3275, 3818
Zero-point energy: 67.2 kcal/mol
Entropy at 298.15 K (vibrations below 60 cm^-1 counted as 60): 334.0 J/(mol K)
Rotational constants (GHz): 6.762, 2.473, 1.959

13
C4H7FO
C 0.352 -0.828 0.149
O 0.684 -0.799 1.473
H -0.803 2.370 -0.503
F -0.255 1.830 1.352
C 0.142 -1.996 -0.458
H -0.088 -2.023 -1.510
H 1.262 0.973 -0.548
H -0.014 0.337 -1.584
H 0.622 0.106 1.793
C 0.278 0.498 -0.547
H 0.220 -2.923 0.089
C -0.711 1.456 0.080
H -1.690 0.999 0.214